Calculated reaction energies (gas phase, 298.15 K, from a machine-learned potential, ±3 kJ/mol)

reaction	type	reaction enthalpy (kJ/mol)
c1ccc2nscc2c1 + ClCl = Clc1snc2ccccc12 + Cl	chlorination of the aromatic ring	-107
c1ccc2nscc2c1 + O[N+](=O)[O-] = O=[N+]([O-])c1snc2ccccc12 + O	nitration of the aromatic ring with nitric acid	-101
c1ccc2nscc2c1 + ClCl = Clc1cccc2csnc12 + Cl	chlorination of the aromatic ring	-116
c1ccc2nscc2c1 + O[N+](=O)[O-] = O=[N+]([O-])c1cccc2csnc12 + O	nitration of the aromatic ring with nitric acid	-102